Computed conformers of NCCO[C@@H]1[C@@H](C=O)OC[C@]1(C=O)C(=O)Nc1ccc(S)cc1 (isolated molecules, atoms numbered as in the SMILES, hydrogens last, ±0.4 kJ/mol)

conformer  shape                                                                                                                       ΔE (kJ/mol)
1          H24-N1-C2-C3 66°; N1-C2-C3-O4 -58°; C2-C3-O4-C5 -77°; C3-O4-C5-C6 -79°; C5-C6-C7-O8 -61°; hydrogen bond N16-H···O4 1.79 Å   0.0
2          H24-N1-C2-C3 52°; N1-C2-C3-O4 -62°; C2-C3-O4-C5 177°; C3-O4-C5-C6 -128°; C5-C6-C7-O8 -27°; hydrogen bond N16-H···O4 1.81 Å  3.1
3          H24-N1-C2-C3 56°; N1-C2-C3-O4 59°; C2-C3-O4-C5 170°; C3-O4-C5-C6 -170°; C5-C6-C7-O8 -27°; hydrogen bond N16-H···O4 1.88 Å   3.8
4          H24-N1-C2-C3 57°; N1-C2-C3-O4 -61°; C2-C3-O4-C5 179°; C3-O4-C5-C6 -77°; C5-C6-C7-O8 -46°; hydrogen bond N16-H···O9 2.03 Å   6.4